Computed geometry of COc1ccc([C@@H]2N[C@H]2c2ccc(N)cc2)cc1, C15H16N2O (gas phase, Å, at the energy minimum)

Rotational constants (GHz): 1.433, 0.140, 0.137

34
COc1ccc([C@@H]2N[C@H]2c2ccc(N)cc2)cc1
H 2.0229 -1.8879 0.5169
H -3.0507 -6.0130 -1.4272
C 0.9668 1.2500 0.4538
C -1.0790 -2.5963 -1.7055
C -1.1440 -4.2239 0.5284
C 0.2366 3.4652 1.1275
C 0.4801 6.2254 0.8344
H 0.5671 -0.5376 -1.6177
O 1.3216 5.3772 0.0804
H 0.3531 -0.5860 1.4469
H -2.5175 -6.3709 0.1026
C -0.3273 -3.1034 0.5029
H 0.7447 7.2388 0.5523
C 0.1541 2.0753 1.2187
H -1.1668 -4.8546 1.4079
H 2.6943 3.6828 -1.1831
H -1.0565 -1.9682 -2.5868
C -1.9438 -4.5455 -0.5703
H -0.5713 6.0456 0.6025
N -2.8116 -5.6401 -0.5233
H -2.5178 -3.9436 -2.5492
H 0.6412 6.0922 1.9058
C 0.8263 -0.2234 0.5407
C 1.8884 1.8409 -0.4157
H -0.4091 4.0749 1.7399
H 0.2775 -2.8863 1.3756
H 2.5417 1.2043 -0.9966
N 1.9050 -1.0407 -0.0285
H -0.5612 1.6366 1.9031
C 1.9818 3.2169 -0.5175
C 1.1532 4.0369 0.2520
C -0.2788 -2.2667 -0.6133
C 0.5819 -1.0613 -0.6688
C -1.9027 -3.7137 -1.6888